# Computed geometry (isolated molecules, Å, at the energy minimum)

## COCC(=O)/C=C(/O)C=O, C6H8O4

Rotational constants (GHz): 3.119, 0.614, 0.517

18
COCC(=O)/C=C(/O)C=O C6H8O4
C 0.59 1.21 3.04
O 0.17 0.60 1.84
C 1.12 0.78 0.82
C 0.69 0.14 -0.49
O 1.44 0.25 -1.44
C -0.60 -0.56 -0.50
C -1.18 -1.10 -1.59
O -2.35 -1.73 -1.51
C -0.64 -1.06 -2.99
O -1.29 -1.60 -3.86
H 1.51 0.75 3.41
H -0.20 1.06 3.77
H 0.76 2.28 2.90
H 1.29 1.84 0.62
H 2.08 0.34 1.10
H -1.13 -0.64 0.44
H -2.56 -2.02 -2.41
H 0.30 -0.55 -3.16

## ClC[C@H]1[C@@H]2[C@@H](c3ccco3)[C@H]12, C9H9ClO

Rotational constants (GHz): 3.878, 0.361, 0.352

20
ClC[C@H]1[C@@H]2[C@@H](c3ccco3)[C@H]12 C9H9ClO
Cl 2.05 3.32 -2.41
C 1.99 2.67 -0.74
C 0.63 2.11 -0.44
C 0.33 0.73 -0.91
C -0.73 0.37 0.09
C -0.98 -1.04 0.37
C -2.11 -1.73 0.66
C -1.73 -3.10 0.84
C -0.39 -3.13 0.64
O 0.09 -1.89 0.36
C 0.57 0.98 0.54
H 2.75 1.90 -0.67
H 2.24 3.49 -0.08
H -0.17 2.84 -0.43
H 0.87 0.10 -1.59
H -1.62 0.99 0.13
H -3.10 -1.31 0.73
H -2.36 -3.93 1.07
H 0.34 -3.92 0.67
H 1.33 0.56 1.18

## CCCC(=O)Nc1cccc(S(C)(=O)=O)c1, C11H15NO3S

Rotational constants (GHz): 1.181, 0.191, 0.177

31
CCCC(=O)Nc1cccc(S(C)(=O)=O)c1 C11H15NO3S
C -0.22 1.41 4.39
C -0.73 -0.02 4.49
C -0.28 -0.87 3.31
C -0.93 -0.42 2.01
O -2.05 0.05 1.97
N -0.14 -0.60 0.90
C -0.45 -0.35 -0.44
C -1.67 0.17 -0.87
C -1.90 0.37 -2.23
C -0.94 0.06 -3.18
C 0.28 -0.45 -2.73
S 1.54 -0.83 -3.90
C 2.37 0.72 -4.12
O 0.91 -1.17 -5.15
O 2.46 -1.73 -3.28
C 0.53 -0.66 -1.39
H -0.61 1.90 3.50
H -0.54 1.99 5.25
H 0.87 1.44 4.35
H -1.82 -0.03 4.53
H -0.37 -0.48 5.41
H -0.59 -1.91 3.45
H 0.80 -0.86 3.22
H 0.78 -0.98 1.07
H -2.43 0.41 -0.14
H -2.86 0.76 -2.54
H -1.12 0.19 -4.23
H 3.17 0.53 -4.84
H 2.78 1.04 -3.17
H 1.67 1.44 -4.52
H 1.48 -1.09 -1.09